**Computed effects of one substituent (isolated molecules, 298.15 K, machine-learned potential, ±3 kJ/mol)**

Bond dissociation enthalpy

{"substituent": "tert-butyl", "molecule": "COP(=O)(OC)OCC(O)CC(C)(C)C", "product": "[CH2]OP(=O)(OC)OC + CC(C)(C)C[CH]O", "bond_dissociation_enthalpy_kj_per_mol": 374.3}
{"substituent": "fluoro", "molecule": "COP(=O)(OC)OCC(O)CF", "product": "[CH2]OP(=O)(OC)OC + O[CH]CF", "bond_dissociation_enthalpy_kj_per_mol": 376.3}
{"substituent": "H", "molecule": "COP(=O)(OC)OCC(C)O", "product": "[CH2]OP(=O)(OC)OC + C[CH]O", "bond_dissociation_enthalpy_kj_per_mol": 379.2}
{"substituent": "isopropyl", "molecule": "COP(=O)(OC)OCC(O)CC(C)C", "product": "[CH2]OP(=O)(OC)OC + CC(C)C[CH]O", "bond_dissociation_enthalpy_kj_per_mol": 373.6}
{"substituent": "trifluoromethyl", "molecule": "COP(=O)(OC)OCC(O)CC(F)(F)F", "product": "[CH2]OP(=O)(OC)OC + O[CH]CC(F)(F)F", "bond_dissociation_enthalpy_kj_per_mol": 378.3}
{"substituent": "methoxy", "molecule": "COCC(O)COP(=O)(OC)OC", "product": "COC[CH]O + [CH2]OP(=O)(OC)OC", "bond_dissociation_enthalpy_kj_per_mol": 371.0}
{"substituent": "methylthio", "molecule": "COP(=O)(OC)OCC(O)CSC", "product": "[CH2]OP(=O)(OC)OC + CSC[CH]O", "bond_dissociation_enthalpy_kj_per_mol": 367.6}

{"substituent": "methylthio", "molecule": "CSc1cc2cccc(-c3ccccc3)c2[nH]1", "product": "CSc1[c]c2cccc(-c3ccccc3)c2[nH]1 + [H]", "bond_dissociation_enthalpy_kj_per_mol": 502.9}
{"substituent": "ethyl", "molecule": "CCc1cc2cccc(-c3ccccc3)c2[nH]1", "product": "CCc1[c]c2cccc(-c3ccccc3)c2[nH]1 + [H]", "bond_dissociation_enthalpy_kj_per_mol": 500.4}
{"substituent": "aminomethyl", "molecule": "NCc1cc2cccc(-c3ccccc3)c2[nH]1", "product": "NCc1[c]c2cccc(-c3ccccc3)c2[nH]1 + [H]", "bond_dissociation_enthalpy_kj_per_mol": 500.9}
{"substituent": "methoxy", "molecule": "COc1cc2cccc(-c3ccccc3)c2[nH]1", "product": "COc1[c]c2cccc(-c3ccccc3)c2[nH]1 + [H]", "bond_dissociation_enthalpy_kj_per_mol": 504.2}
{"substituent": "hydroxy", "molecule": "Oc1cc2cccc(-c3ccccc3)c2[nH]1", "product": "Oc1[c]c2cccc(-c3ccccc3)c2[nH]1 + [H]", "bond_dissociation_enthalpy_kj_per_mol": 504.6}
{"substituent": "bromo", "molecule": "Brc1cc2cccc(-c3ccccc3)c2[nH]1", "product": "Brc1[c]c2cccc(-c3ccccc3)c2[nH]1 + [H]", "bond_dissociation_enthalpy_kj_per_mol": 506.1}
{"substituent": "dimethylamino", "molecule": "CN(C)c1cc2cccc(-c3ccccc3)c2[nH]1", "product": "CN(C)c1[c]c2cccc(-c3ccccc3)c2[nH]1 + [H]", "bond_dissociation_enthalpy_kj_per_mol": 501.1}
{"substituent": "isopropyl", "molecule": "CC(C)c1cc2cccc(-c3ccccc3)c2[nH]1", "product": "CC(C)c1[c]c2cccc(-c3ccccc3)c2[nH]1 + [H]", "bond_dissociation_enthalpy_kj_per_mol": 499.9}
{"substituent": "H", "molecule": "c1ccc(-c2cccc3cc[nH]c23)cc1", "product": "[c]1c[nH]c2c(-c3ccccc3)cccc12 + [H]", "bond_dissociation_enthalpy_kj_per_mol": 501.5}
{"substituent": "hydroxymethyl", "molecule": "OCc1cc2cccc(-c3ccccc3)c2[nH]1", "product": "OCc1[c]c2cccc(-c3ccccc3)c2[nH]1 + [H]", "bond_dissociation_enthalpy_kj_per_mol": 501.2}
{"substituent": "formyl", "molecule": "O=Cc1cc2cccc(-c3ccccc3)c2[nH]1", "product": "O=Cc1[c]c2cccc(-c3ccccc3)c2[nH]1 + [H]", "bond_dissociation_enthalpy_kj_per_mol": 502.5}
{"substituent": "acetyl", "molecule": "CC(=O)c1cc2cccc(-c3ccccc3)c2[nH]1", "product": "CC(=O)c1[c]c2cccc(-c3ccccc3)c2[nH]1 + [H]", "bond_dissociation_enthalpy_kj_per_mol": 500.3}
{"substituent": "methyl", "molecule": "Cc1cc2cccc(-c3ccccc3)c2[nH]1", "product": "Cc1[c]c2cccc(-c3ccccc3)c2[nH]1 + [H]", "bond_dissociation_enthalpy_kj_per_mol": 501.1}
{"substituent": "cyano", "molecule": "N#Cc1cc2cccc(-c3ccccc3)c2[nH]1", "product": "N#Cc1[c]c2cccc(-c3ccccc3)c2[nH]1 + [H]", "bond_dissociation_enthalpy_kj_per_mol": 505.7}
{"substituent": "cyclopropyl", "molecule": "c1ccc(-c2cccc3cc(C4CC4)[nH]c23)cc1", "product": "[c]1c(C2CC2)[nH]c2c(-c3ccccc3)cccc12 + [H]", "bond_dissociation_enthalpy_kj_per_mol": 500.7}
{"substituent": "mercapto", "molecule": "Sc1cc2cccc(-c3ccccc3)c2[nH]1", "product": "Sc1[c]c2cccc(-c3ccccc3)c2[nH]1 + [H]", "bond_dissociation_enthalpy_kj_per_mol": 503.6}
{"substituent": "carboxy", "molecule": "O=C(O)c1cc2cccc(-c3ccccc3)c2[nH]1", "product": "O=C(O)c1[c]c2cccc(-c3ccccc3)c2[nH]1 + [H]", "bond_dissociation_enthalpy_kj_per_mol": 504.8}
{"substituent": "ethynyl", "molecule": "C#Cc1cc2cccc(-c3ccccc3)c2[nH]1", "product": "C#Cc1[c]c2cccc(-c3ccccc3)c2[nH]1 + [H]", "bond_dissociation_enthalpy_kj_per_mol": 504.2}
{"substituent": "nitro", "molecule": "O=[N+]([O-])c1cc2cccc(-c3ccccc3)c2[nH]1", "product": "O=[N+]([O-])c1[c]c2cccc(-c3ccccc3)c2[nH]1 + [H]", "bond_dissociation_enthalpy_kj_per_mol": 510.0}
{"substituent": "chloro", "molecule": "Clc1cc2cccc(-c3ccccc3)c2[nH]1", "product": "Clc1[c]c2cccc(-c3ccccc3)c2[nH]1 + [H]", "bond_dissociation_enthalpy_kj_per_mol": 506.7}

Imine formation with methylamine with CN

{"substituent": "cyano", "molecule": "N#CCC(=O)CC(F)(F)F", "product": "CN=C(CC#N)CC(F)(F)F + O", "reaction_enthalpy_kj_per_mol": -14.9}
{"substituent": "methoxycarbonyl", "molecule": "COC(=O)CC(=O)CC(F)(F)F", "product": "CN=C(CC(=O)OC)CC(F)(F)F + O", "reaction_enthalpy_kj_per_mol": -9.0}
{"substituent": "fluoro", "molecule": "O=C(CF)CC(F)(F)F", "product": "CN=C(CF)CC(F)(F)F + O", "reaction_enthalpy_kj_per_mol": -12.2}
{"substituent": "vinyl", "molecule": "C=CCC(=O)CC(F)(F)F", "product": "C=CCC(CC(F)(F)F)=NC + O", "reaction_enthalpy_kj_per_mol": -9.9}
{"substituent": "mercapto", "molecule": "O=C(CS)CC(F)(F)F", "product": "CN=C(CS)CC(F)(F)F + O", "reaction_enthalpy_kj_per_mol": -11.5}
{"substituent": "aminomethyl", "molecule": "NCCC(=O)CC(F)(F)F", "product": "CN=C(CCN)CC(F)(F)F + O", "reaction_enthalpy_kj_per_mol": -0.8}
{"substituent": "methylthio", "molecule": "CSCC(=O)CC(F)(F)F", "product": "CN=C(CSC)CC(F)(F)F + O", "reaction_enthalpy_kj_per_mol": -9.5}
{"substituent": "chloro", "molecule": "O=C(CCl)CC(F)(F)F", "product": "CN=C(CCl)CC(F)(F)F + O", "reaction_enthalpy_kj_per_mol": -16.0}
{"substituent": "acetoxy", "molecule": "CC(=O)OCC(=O)CC(F)(F)F", "product": "CN=C(COC(C)=O)CC(F)(F)F + O", "reaction_enthalpy_kj_per_mol": -9.1}
{"substituent": "isopropyl", "molecule": "CC(C)CC(=O)CC(F)(F)F", "product": "CN=C(CC(C)C)CC(F)(F)F + O", "reaction_enthalpy_kj_per_mol": -5.7}
{"substituent": "ethynyl", "molecule": "C#CCC(=O)CC(F)(F)F", "product": "C#CCC(CC(F)(F)F)=NC + O", "reaction_enthalpy_kj_per_mol": -10.0}
{"substituent": "2-furyl", "molecule": "O=C(Cc1ccco1)CC(F)(F)F", "product": "CN=C(Cc1ccco1)CC(F)(F)F + O", "reaction_enthalpy_kj_per_mol": -8.6}
{"substituent": "bromo", "molecule": "O=C(CBr)CC(F)(F)F", "product": "CN=C(CBr)CC(F)(F)F + O", "reaction_enthalpy_kj_per_mol": -16.1}
{"substituent": "cyclopropyl", "molecule": "O=C(CC1CC1)CC(F)(F)F", "product": "CN=C(CC1CC1)CC(F)(F)F + O", "reaction_enthalpy_kj_per_mol": -7.1}
{"substituent": "methoxy", "molecule": "COCC(=O)CC(F)(F)F", "product": "CN=C(COC)CC(F)(F)F + O", "reaction_enthalpy_kj_per_mol": -10.3}
{"substituent": "hydroxy", "molecule": "O=C(CO)CC(F)(F)F", "product": "CN=C(CO)CC(F)(F)F + O", "reaction_enthalpy_kj_per_mol": -13.6}
{"substituent": "trifluoromethyl", "molecule": "O=C(CC(F)(F)F)CC(F)(F)F", "product": "CN=C(CC(F)(F)F)CC(F)(F)F + O", "reaction_enthalpy_kj_per_mol": -15.3}
{"substituent": "ethyl", "molecule": "CCCC(=O)CC(F)(F)F", "product": "CCCC(CC(F)(F)F)=NC + O", "reaction_enthalpy_kj_per_mol": -4.0}
{"substituent": "dimethylamino", "molecule": "CN(C)CC(=O)CC(F)(F)F", "product": "CN=C(CN(C)C)CC(F)(F)F + O", "reaction_enthalpy_kj_per_mol": -10.3}
{"substituent": "carboxy", "molecule": "O=C(O)CC(=O)CC(F)(F)F", "product": "CN=C(CC(=O)O)CC(F)(F)F + O", "reaction_enthalpy_kj_per_mol": -10.3}